## Calculated heats of reaction (gas phase, 298.15 K, machine-learned potential, ±4 kJ/mol)

reaction,type,ΔH (kJ/mol),ΔG (kJ/mol)
CCCC(=S)OCc1ccc([N+](=O)[O-])cc1 + ClCl → CCCC(=S)OCc1ccc([N+](=O)[O-])cc1Cl + Cl,chlorination of the aromatic ring,-116.4,-113.5
CCCC(=S)OCc1ccc([N+](=O)[O-])cc1 + C → CCCC(=S)OC + Cc1ccc([N+](=O)[O-])cc1,exchange of groups with methane,14.1,-3.4